## Electron affinities of radicals (computed, isolated molecules, 298.15 K, from a machine-learned potential, ±0.5 kcal/mol)

| radical | anion | electron affinity (kcal/mol) |
| --- | --- | --- |
| [CH2]C(=O)Cc1cc(=O)cco1 | [CH2-]C(=O)Cc1cc(=O)cco1 | 54.7 |
| [CH2]C(=O)Nc1cc(=O)cco1 | [CH2-]C(=O)Nc1cc(=O)cco1 | 56.2 |
| [CH2]C(=O)c1cc(=O)cco1 | [CH2-]C(=O)c1cc(=O)cco1 | 60.5 |
| CC(=O)[CH]c1cc(=O)cco1 | CC(=O)[CH-]c1cc(=O)cco1 | 65.1 |
| CC(=O)[N]c1cc(=O)cco1 | CC(=O)[N-]c1cc(=O)cco1 | 77.4 |